# Enthalpies of isomers (calculated, gas phase, 298.15 K, machine-learned potential, ±0.3 kcal/mol)

## C13H12F3N

isomer	relative enthalpy (kcal/mol)
CC#CC/C(=N\C)c1ccc(C(F)(F)F)cc1	0.0
CC#CC/C(=N/C)c1ccc(C(F)(F)F)cc1	1.2

## C11H23F2N3O2S

isomer	relative enthalpy (kcal/mol)
CN(C)[C@H]1[C@H](S(N)(=O)=O)CCC[C@]1(C(F)F)N(C)C	0.0
CN(C)[C@H]1[C@@H](S(N)(=O)=O)CCC[C@]1(C(F)F)N(C)C	1.8
CN(C)[C@H]1[C@@H](S(N)(=O)=O)CCC[C@@]1(C(F)F)N(C)C	2.6
CN(C)[C@H]1[C@H](S(N)(=O)=O)CCC[C@@]1(C(F)F)N(C)C	6.6

## C12H21NO

isomer	relative enthalpy (kcal/mol)
C1CC[C@H]2N[C@H]3OCCC[C@@H]3C[C@@H]2C1	0.0
C1CC[C@H]2N[C@H]3OCCC[C@H]3C[C@@H]2C1	5.9
C1CC[C@H]2N[C@H]3OCCC[C@H]3C[C@H]2C1	7.4
C1CC[C@H]2N[C@H]3OCCC[C@@H]3C[C@H]2C1	7.8

## C13H20N4O2

isomer	relative enthalpy (kcal/mol)
CCO/C(=C/[C@H](C)c1nnn[nH]1)[C@H]1CC[C@@H](C=O)C1	0.0
CCO/C(=C/[C@H](C)c1nnn[nH]1)[C@@H]1CC[C@H](C=O)C1	0.1
CCO/C(=C/[C@H](C)c1nnn[nH]1)[C@@H]1CC[C@@H](C=O)C1	0.7
CCO/C(=C\[C@H](C)c1nnn[nH]1)[C@H]1CC[C@@H](C=O)C1	1.3